Calculated bonds broken and formed (isolated molecules, 298.15 K, bond dissociation enthalpies in kJ/mol, machine-learned potential, ±2 kJ/mol):

CSCC(=O)OCN + OO → NO + CSCC(=O)OCO; broken N-C in CSCC(=O)OCN 379.7, O-O in OO 209.5; formed N-O in NO 265.9, C-O in CSCC(=O)OCO 421.2; ΔH 589.2 - 687.1 = -97.9 kJ/mol

C#CC=C[N+](=O)[O-] + CCl → C[N+](=O)[O-] + C#CC=CCl; broken N-C in C#CC=C[N+](=O)[O-] 301.0, C-Cl in CCl 349.7; formed N-C in C[N+](=O)[O-] 253.2, C-Cl in C#CC=CCl 404.0; ΔH 650.7 - 657.2 = -6.5 kJ/mol